## Enthalpies of isomers of C15H14O, computed (isolated molecules, 298.15 K, from a machine-learned potential, ±0.3 kcal/mol)

isomer	ΔH relative to the lowest isomer listed (kcal/mol)
C#CCC(=O)/C(=C\C=C)c1ccc(C)cc1	1.2
C#CCC(=O)/C(=C/C=C)c1ccc(C)cc1	0.0